**Computed enthalpies of homolysis of C1CCCC2NCC2CC1 (gas phase, 298.15 K, ±0.02 eV)**

bond: radicals formed | enthalpy of homolysis (eV)
C-H: C1CCCC2NC[C]2CC1 + hydrogen atom, [H] | 4.331
C-H: [CH]1CCCCC2NCC2C1 + hydrogen atom, [H] | 4.260
C-H: [CH]1CCCCCC2NCC12 + hydrogen atom, [H] | 4.234
C-H: [CH]1CCCCCC2CNC12 + hydrogen atom, [H] | 4.232
C-H: [CH]1CCCCC2CNC2C1 + hydrogen atom, [H] | 4.212
C-H: [CH]1NC2CCCCCCC12 + hydrogen atom, [H] | 4.093
C-H: [CH]1CCCC2CNC2CC1 + hydrogen atom, [H] | 4.091
C-H: [CH]1CCCC2NCC2CC1 + hydrogen atom, [H] | 4.086
N-H: C1CCCC2[N]CC2CC1 + hydrogen atom, [H] | 4.077
C-H: C1CCCC2CN[C]2CC1 + hydrogen atom, [H] | 4.039